# Bond lengths and angles of CO[C@@](N)(O)CCl, calculated (isolated molecules, atoms numbered as in the SMILES, hydrogens last)

bond	length (Å)
C1-O2	1.421
O2-C3	1.402
C3-N4	1.442
C3-O5	1.393
C3-C6	1.526
C6-Cl7	1.777

angle	value (degrees)
C1-O2-C3	114.9
O2-C3-N4	109.1
O2-C3-O5	113.1
O2-C3-C6	102.6
N4-C3-O5	108.2
N4-C3-C6	116.6
O5-C3-C6	107.3
C3-C6-Cl7	111.8